Calculated bond lengths and angles (isolated molecules, atoms numbered as in the SMILES, hydrogens last)

**CCO[C@@H]1C[C@@H]2[C@@H](OC(=O)[C@]3(OC)CO[C@H](NC=O)C3)C[C@]2(C)C1**

| bond | length (Å) |
| --- | --- |
| C1-C2 | 1.509 |
| C2-O3 | 1.415 |
| O3-C4 | 1.407 |
| C4-C5 | 1.543 |
| C5-C6 | 1.530 |
| C6-C7 | 1.535 |
| C7-O8 | 1.436 |
| O8-C9 | 1.330 |
| C9=O10 | 1.210 |
| C9-C11 | 1.529 |
| C11-O12 | 1.401 |
| O12-C13 | 1.415 |
| C11-C14 | 1.532 |
| C14-O15 | 1.409 |
| O15-C16 | 1.436 |
| C16-N17 | 1.427 |
| N17-C18 | 1.359 |
| C18=O19 | 1.212 |
| C16-C20 | 1.538 |
| C7-C21 | 1.535 |
| C21-C22 | 1.547 |
| C22-C23 | 1.514 |
| C22-C24 | 1.531 |
| C24-C4 | 1.524 |
| C22-C6 | 1.564 |
| C20-C11 | 1.529 |

| angle | value (degrees) |
| --- | --- |
| C1-C2-O3 | 108.2 |
| C2-O3-C4 | 112.9 |
| O3-C4-C5 | 114.7 |
| O3-C4-C24 | 109.7 |
| C5-C4-C24 | 104.5 |
| C4-C5-C6 | 104.1 |
| C5-C6-C7 | 118.4 |
| C5-C6-C22 | 108.6 |
| C7-C6-C22 | 87.8 |
| C6-C7-O8 | 112.5 |
| C6-C7-C21 | 90.6 |
| O8-C7-C21 | 116.7 |
| C7-O8-C9 | 115.1 |
| O8-C9-O10 | 123.9 |

**CCO[C@@H]1C[C@@H]2[C@@H]1CCN[C@@H]2[C@@H](C#N)CC[C@H]1CCCS1**

| bond | length (Å) |
| --- | --- |
| C1-C2 | 1.509 |
| C2-O3 | 1.415 |
| O3-C4 | 1.407 |
| C4-C5 | 1.564 |
| C5-C6 | 1.552 |
| C6-C7 | 1.527 |
| C7-C8 | 1.507 |
| C8-C9 | 1.542 |
| C9-N10 | 1.470 |
| N10-C11 | 1.475 |
| C11-C12 | 1.540 |
| C12-C13 | 1.469 |
| C13#N14 | 1.157 |
| C12-C15 | 1.535 |
| C15-C16 | 1.520 |
| C16-C17 | 1.524 |
| C17-C18 | 1.529 |
| C18-C19 | 1.524 |
| C19-C20 | 1.522 |
| C20-S21 | 1.824 |
| C7-C4 | 1.540 |
| S21-C17 | 1.836 |
| C11-C6 | 1.523 |

| angle | value (degrees) |
| --- | --- |
| C1-C2-O3 | 108.2 |
| C2-O3-C4 | 112.3 |
| O3-C4-C5 | 113.2 |
| O3-C4-C7 | 110.0 |
| C5-C4-C7 | 87.4 |
| C4-C5-C6 | 86.0 |
| C5-C6-C7 | 88.3 |
| C5-C6-C11 | 136.7 |
| C7-C6-C11 | 113.3 |
| C6-C7-C8 | 111.4 |
| C6-C7-C4 | 87.8 |
| C8-C7-C4 | 128.8 |
| C7-C8-C9 | 105.3 |
| C8-C9-N10 | 116.8 |

**CCO[C@@H]1C[C@@H]2[C@@H]1CCN[C@@H]2[C@H](C#N)CC[C@H]1CCCS1**

| bond | length (Å) |
| --- | --- |
| C1-C2 | 1.509 |
| C2-O3 | 1.415 |
| O3-C4 | 1.407 |
| C4-C5 | 1.562 |
| C5-C6 | 1.552 |
| C6-C7 | 1.528 |
| C7-C8 | 1.511 |
| C8-C9 | 1.557 |
| C9-N10 | 1.471 |
| N10-C11 | 1.475 |
| C11-C12 | 1.531 |
| C12-C13 | 1.469 |
| C13#N14 | 1.157 |
| C12-C15 | 1.532 |
| C15-C16 | 1.524 |
| C16-C17 | 1.521 |
| C17-C18 | 1.526 |
| C18-C19 | 1.522 |
| C19-C20 | 1.523 |
| C20-S21 | 1.822 |
| C7-C4 | 1.539 |
| S21-C17 | 1.833 |
| C11-C6 | 1.533 |

| angle | value (degrees) |
| --- | --- |
| C1-C2-O3 | 108.3 |
| C2-O3-C4 | 112.4 |
| O3-C4-C5 | 113.0 |
| O3-C4-C7 | 110.2 |
| C5-C4-C7 | 86.8 |
| C4-C5-C6 | 86.3 |
| C5-C6-C7 | 87.6 |
| C5-C6-C11 | 132.8 |
| C7-C6-C11 | 112.1 |
| C6-C7-C8 | 112.2 |
| C6-C7-C4 | 87.9 |
| C8-C7-C4 | 129.0 |
| C7-C8-C9 | 105.9 |
| C8-C9-N10 | 115.2 |